Conformers, calculated (gas phase, atoms numbered as in the SMILES, hydrogens last, machine-learned potential, ±0.004 eV)

C=C[C@@H](Cl)C[C@@H](C=C)OC(C)=O:

conformer: shape | relative energy (eV)
- 1: C1-C2-C3-Cl4 118°; C2-C3-C5-C6 178°; C3-C5-C6-C7 -179°; C5-C6-C7-C8 -126°; C5-C6-O9-C10 156° | 0.000
- 2: C1-C2-C3-Cl4 119°; C2-C3-C5-C6 177°; C3-C5-C6-C7 178°; C5-C6-C7-C8 112°; C5-C6-O9-C10 152° | 0.015
- 3: C1-C2-C3-Cl4 -116°; C2-C3-C5-C6 71°; C3-C5-C6-C7 65°; C5-C6-C7-C8 -115°; C5-C6-O9-C10 83° | 0.029
- 4: C1-C2-C3-Cl4 113°; C2-C3-C5-C6 72°; C3-C5-C6-C7 169°; C5-C6-C7-C8 119°; C5-C6-O9-C10 119° | 0.038
- 5: C1-C2-C3-Cl4 116°; C2-C3-C5-C6 63°; C3-C5-C6-C7 76°; C5-C6-C7-C8 2°; C5-C6-O9-C10 82° | 0.069

CCC(=N)C1CC1:

- 1: C1-C2-C3-N4 110°; C2-C3-C5-C6 138° | 0.000
- 2: C1-C2-C3-N4 105°; C2-C3-C5-C6 180° | 0.070
- 3: C1-C2-C3-N4 64°; C2-C3-C5-C6 92° | 0.109

C(=C/n1ccnc1)/c1cccc2cnccc12:

- 1: C1-C2-N3-C4 25°; C2-C1-C8-C9 54° | 0.000
- 2: C1-C2-N3-C4 -142°; C2-C1-C8-C9 47° | 0.011
- 3: C1-C2-N3-C4 0°; C2-C1-C8-C9 95° | 0.018

C(=C\n1ccnc1)/c1cccc2cnccc12:

- 1: C1-C2-N3-C4 8°; C2-C1-C8-C9 38° | 0.000
- 2: C1-C2-N3-C4 -156°; C2-C1-C8-C9 37° | 0.030

COCNCS(C)(=O)=O:

- 1: C1-O2-C3-N4 -179°; O2-C3-N4-C5 59°; C3-N4-C5-S6 172°; N4-C5-S6-C7 -64° | 0.000
- 2: C1-O2-C3-N4 173°; O2-C3-N4-C5 -62°; C3-N4-C5-S6 -90°; N4-C5-S6-C7 -60° | 0.005
- 3: C1-O2-C3-N4 -69°; O2-C3-N4-C5 -75°; C3-N4-C5-S6 173°; N4-C5-S6-C7 -65° | 0.041
- 4: C1-O2-C3-N4 -164°; O2-C3-N4-C5 86°; C3-N4-C5-S6 -52°; N4-C5-S6-C7 -53° | 0.064
- 5: C1-O2-C3-N4 68°; O2-C3-N4-C5 -153°; C3-N4-C5-S6 -69°; N4-C5-S6-C7 -170° | 0.095

CC(=O)Nc1ccnc(C(C)(C)C)c1:

- 1: C1-C2-N4-C5 -178°; C2-N4-C5-C6 0°; N8-C9-C10-C11 -180° | 0.000
- 2: C1-C2-N4-C5 178°; C2-N4-C5-C6 2°; N8-C9-C10-C11 -180° | 0.000
- 3: C1-C2-N4-C5 -178°; C2-N4-C5-C6 178°; N8-C9-C10-C11 179° | 0.003
- 4: C1-C2-N4-C5 178°; C2-N4-C5-C6 -179°; N8-C9-C10-C11 0° | 0.034
- 5: C1-C2-N4-C5 0°; C2-N4-C5-C6 -147°; N8-C9-C10-C11 178° | 0.124